Electron affinities of radicals, calculated (gas phase, 298.15 K, machine-learned potential, ±2 kJ/mol):

radical,anion,electron affinity (kJ/mol)
[NH]Cc1ccc2c(C3CC3)c[nH]c2c1,[NH-]Cc1ccc2c(C3CC3)c[nH]c2c1,95
NCc1ccc2c(c1)[N]C=C2C1CC1,NCc1ccc2c(C3CC3)c[n-]c2c1,228